Reaction energies (computed, isolated molecules, 298.15 K, ±3 kJ/mol)

| reaction | reaction enthalpy (kJ/mol) | ΔG (kJ/mol) | log10 K |
| --- | --- | --- | --- |
| CC(=O)OCSCCO + ClCl → CC(=O)OC(Cl)SCCO + Cl | -114 | -112 | 19.6 |
| CC(=O)OCSCCO + OO → CC(=O)OCS(=O)CCO + O | -206 | -201 | 35.1 |
| CC(=O)OCSCCO → C=CSCOC(C)=O + O | 41 | -8 | 1.4 |
| CC(=O)OCSCCO → CC(=O)OCSCC=O + [H][H] | 79 | 44 | -7.7 |
| CC(=O)OCSCCO + O → CC(=O)O + OCCSCO | 5 | 0 | 0.1 |
| CC(=O)OCSCCO + ClCl → CC(=O)OCSCC(O)Cl + Cl | -138 | -135 | 23.6 |
| CC(=O)OCSCCO + C → CCO + CSCOC(C)=O | 21 | 8 | -1.4 |
| C#Cn1ccnn1 + O[N+](=O)[O-] → C#Cn1nncc1[N+](=O)[O-] + O | -75 | -70 | 12.2 |
| C#Cn1ccnn1 + O[N+](=O)[O-] → C#Cn1cc([N+](=O)[O-])nn1 + O | -94 | -89 | 15.6 |
| C#Cn1ccnn1 + [H][H] → C=Cn1ccnn1 | -222 | -185 | 32.4 |
| C#Cn1ccnn1 + ClCl → C#Cn1nncc1Cl + Cl | -99 | -98 | 17.1 |
| C#Cn1ccnn1 + ClCl → C#Cn1cc(Cl)nn1 + Cl | -105 | -103 | 18.1 |
| CC(=O)N(C)CC1CCC1 + [H][H] → CCC(C)CN(C)C(C)=O | -147 | -113 | 19.9 |
| CC(=O)N(C)CC1CCC1 + O → CC(=O)O + CNCC1CCC1 | 23 | 16 | -2.8 |
| CC(=O)N(C)CC1CCC1 + ClCl → CC(=O)N(C)CC1CC(Cl)C1 + Cl | -134 | -133 | 23.2 |
| CC(=O)N(C)CC1CCC1 + [H][H] → CCCCCN(C)C(C)=O | -141 | -113 | 19.9 |
| CC(=O)N(C)CC1CCC1 + ClCl → CC(=O)N(C)CC1(Cl)CCC1 + Cl | -145 | -139 | 24.3 |
| CC(=O)N(C)CC1CCC1 + C → CC + CN(C=O)CC1CCC1 | 27 | 25 | -4.4 |
| CC(=O)N(C)CC1CCC1 + C → CC(=O)N(C)C + CC1CCC1 | 20 | 8 | -1.5 |
| C#CC1CCC(N(C)C)C1 + ClCl → C#CC1CCC(Cl)(N(C)C)C1 + Cl | -158 | -155 | 27.2 |
| C#CC1CCC(N(C)C)C1 + ClCl → C#CC1CCC(N(C)C)C1Cl + Cl | -125 | -120 | 21.0 |
| C#CC1CCC(N(C)C)C1 + C → C#C + CC1CCC(N(C)C)C1 | 29 | 29 | -5.1 |
| C#CC1CCC(N(C)C)C1 + [H][H] → C=CC1CCC(N(C)C)C1 | -169 | -132 | 23.2 |